Vibrations, computed (isolated molecules, harmonic):

CC(C)(C)c1cccc2cccnc12, C13H15N

Vibrational wavenumbers, cm⁻¹: 76, 87, 171, 191, 194, 232, 248, 286, 332, 342, 360, 389, 392, 447, 458, 477, 513, 555, 573, 592, 669, 672, 767, 807, 811, 827, 844, 883, 925, 950, 951, 962, 966, 988, 998, 1022, 1050, 1052, 1056, 1101, 1149, 1168, 1218, 1235, 1244, 1254, 1271, 1304, 1345, 1390, 1393, 1398, 1414, 1423, 1457, 1482, 1494, 1502, 1505, 1508, 1518, 1534, 1540, 1618, 1644, 1658, 3028, 3028, 3033, 3095, 3097, 3107, 3109, 3153, 3154, 3156, 3176, 3178, 3196, 3208, 3224
Zero-point energy: 651 kJ/mol
Entropy at 298.15 K (vibrations below 60 cm^-1 counted as 60): 443.7 J/(mol K)
Rotational constants (GHz): 1.137, 0.628, 0.444

CC(C)(C)c1cccc2nnc(/C=N\O)nc12, C12H14N4O

Vibrational wavenumbers, cm⁻¹: 51, 66, 80, 121, 132, 184, 210, 214, 248, 270, 271, 334, 339, 348, 356, 391, 417, 431, 460, 482, 496, 542, 577, 579, 612, 687, 693, 752, 787, 812, 817, 860, 867, 884, 892, 927, 944, 952, 954, 965, 993, 1003, 1036, 1053, 1057, 1092, 1115, 1186, 1235, 1244, 1254, 1281, 1315, 1323, 1356, 1366, 1396, 1399, 1424, 1431, 1478, 1485, 1493, 1501, 1502, 1509, 1518, 1534, 1545, 1572, 1609, 1630, 1650, 3030, 3034, 3037, 3102, 3103, 3108, 3114, 3150, 3152, 3196, 3203, 3218, 3224, 3389
Zero-point energy: 656 kJ/mol
Entropy at 298.15 K (vibrations below 60 cm^-1 counted as 60): 503.3 J/(mol K)
Rotational constants (GHz): 0.814, 0.335, 0.250

CC(C)(C)c1ccccc1C(=O)O[C@@H]1CCNO1, C14H19NO3

Vibrational wavenumbers, cm⁻¹: 27, 40, 59, 69, 82, 90, 124, 159, 194, 211, 242, 246, 263, 283, 313, 322, 335, 371, 385, 421, 431, 486, 499, 552, 558, 588, 660, 675, 724, 753, 772, 796, 801, 836, 851, 867, 885, 892, 918, 944, 955, 960, 962, 971, 993, 1003, 1014, 1046, 1053, 1067, 1074, 1094, 1109, 1142, 1154, 1157, 1186, 1236, 1242, 1244, 1273, 1285, 1297, 1312, 1315, 1323, 1327, 1365, 1386, 1400, 1401, 1431, 1472, 1476, 1484, 1492, 1494, 1496, 1513, 1514, 1517, 1528, 1536, 1616, 1648, 1770, 3032, 3035, 3044, 3082, 3096, 3100, 3108, 3115, 3117, 3132, 3142, 3150, 3154, 3154, 3184, 3191, 3208, 3228, 3430
Zero-point energy: 824 kJ/mol
Entropy at 298.15 K (vibrations below 60 cm^-1 counted as 60): 554.8 J/(mol K)
Rotational constants (GHz): 0.672, 0.295, 0.246

CC(C)(C)c1ccccc1/N=C\[C@@H]1CCNO1, C14H20N2O

Vibrational wavenumbers, cm⁻¹: 26, 39, 46, 64, 77, 125, 134, 197, 235, 243, 255, 283, 310, 332, 350, 359, 373, 376, 400, 444, 457, 518, 554, 566, 603, 617, 648, 694, 745, 767, 788, 806, 864, 868, 881, 889, 921, 936, 948, 951, 958, 963, 964, 982, 993, 1030, 1044, 1056, 1070, 1072, 1105, 1112, 1153, 1170, 1178, 1213, 1226, 1239, 1244, 1267, 1289, 1303, 1311, 1316, 1320, 1344, 1353, 1397, 1399, 1410, 1428, 1458, 1474, 1485, 1494, 1495, 1500, 1507, 1508, 1517, 1520, 1533, 1616, 1642, 1705, 3028, 3030, 3035, 3055, 3074, 3084, 3093, 3098, 3099, 3108, 3111, 3125, 3137, 3144, 3148, 3176, 3188, 3203, 3223, 3404
Zero-point energy: 841 kJ/mol
Entropy at 298.15 K (vibrations below 60 cm^-1 counted as 60): 536.7 J/(mol K)
Rotational constants (GHz): 0.746, 0.320, 0.259

CC(C)(C)c1ccccc1OC(=O)[C@@H]1CCC[C@@H]1Cl, C16H21ClO2

Vibrational wavenumbers, cm⁻¹: 21, 33, 47, 66, 71, 77, 111, 127, 148, 183, 202, 224, 237, 259, 292, 321, 336, 344, 345, 355, 399, 400, 403, 501, 503, 541, 566, 571, 595, 623, 687, 700, 737, 748, 766, 792, 824, 832, 857, 870, 891, 911, 947, 948, 951, 961, 966, 973, 998, 1009, 1030, 1044, 1056, 1067, 1071, 1110, 1138, 1154, 1158, 1181, 1192, 1216, 1226, 1238, 1245, 1247, 1269, 1287, 1297, 1308, 1317, 1321, 1326, 1342, 1350, 1391, 1396, 1400, 1428, 1481, 1485, 1487, 1492, 1499, 1499, 1508, 1516, 1521, 1529, 1531, 1625, 1655, 1820, 3029, 3031, 3034, 3039, 3041, 3075, 3086, 3102, 3106, 3112, 3113, 3115, 3126, 3138, 3144, 3144, 3147, 3187, 3198, 3210, 3223
Zero-point energy: 892 kJ/mol
Entropy at 298.15 K (vibrations below 60 cm^-1 counted as 60): 585.7 J/(mol K)
Rotational constants (GHz): 0.620, 0.219, 0.186

CC(C)(C)c1ccccc1OC(=O)[C@@H]1CCC[C@H]1Cl, C16H21ClO2

Vibrational wavenumbers, cm⁻¹: 19, 38, 60, 68, 76, 95, 120, 130, 164, 190, 208, 225, 238, 261, 281, 300, 336, 344, 348, 358, 376, 402, 415, 494, 505, 553, 568, 581, 616, 669, 680, 704, 744, 755, 765, 800, 811, 838, 859, 873, 895, 907, 926, 947, 950, 954, 961, 962, 983, 998, 1044, 1055, 1066, 1070, 1077, 1092, 1109, 1153, 1169, 1180, 1183, 1220, 1229, 1234, 1237, 1245, 1251, 1269, 1296, 1307, 1315, 1321, 1326, 1348, 1358, 1378, 1397, 1400, 1428, 1481, 1485, 1489, 1490, 1499, 1500, 1508, 1515, 1520, 1528, 1532, 1624, 1655, 1799, 3031, 3034, 3039, 3063, 3072, 3083, 3092, 3101, 3105, 3111, 3112, 3113, 3131, 3141, 3147, 3155, 3155, 3189, 3199, 3212, 3224
Zero-point energy: 893 kJ/mol
Entropy at 298.15 K (vibrations below 60 cm^-1 counted as 60): 581.7 J/(mol K)
Rotational constants (GHz): 0.665, 0.203, 0.172